Computed geometry (gas phase, Å, at the energy minimum):

34
C17H14FNO
H 2.288 0.591 0.726
H -1.787 3.658 -0.397
C 1.909 -2.058 -1.405
H -1.731 -1.957 -0.129
H -1.429 1.128 2.980
H -0.642 2.997 1.705
H -2.192 1.070 -1.169
C -2.159 2.811 0.175
H 4.552 0.512 -0.188
C 0.958 -2.994 -1.873
C -2.014 1.404 2.105
H -0.591 1.601 -0.692
H 5.184 -1.229 -1.873
H -2.223 3.589 2.236
H -3.249 2.822 0.123
C 2.540 -0.148 -0.015
C -1.635 0.521 0.893
F 3.562 -3.002 -2.791
C -0.330 -2.949 -1.414
C 1.554 -1.076 -0.440
C -3.436 1.247 2.416
C 4.184 -1.177 -1.472
H 1.266 -3.736 -2.595
C -0.254 -0.087 1.067
H -2.370 -0.268 0.753
C 3.238 -2.066 -1.883
H -1.062 -3.662 -1.765
O 0.470 0.248 1.983
C -1.617 1.474 -0.340
C -0.709 -1.967 -0.478
C -1.719 2.836 1.634
C 0.197 -1.056 0.020
C 3.813 -0.202 -0.522
N -4.567 1.126 2.628
SMILES: N#C[C@@H]1CCC[C@H]1C(=O)c1cccc2c(F)cccc12

15
C7H5F3
H 2.912 3.256 0.498
H -0.919 -0.960 -2.341
C -0.597 -0.799 -1.323
C -0.322 0.436 -0.900
C 1.176 1.796 0.498
F -0.358 -3.106 -1.352
H -0.390 1.232 -1.633
C 0.086 0.867 0.452
H -1.391 -0.192 1.522
F -1.583 -2.291 0.218
H -0.234 0.848 2.533
C 2.099 2.574 0.488
C -0.487 -2.061 -0.526
F 0.559 -2.081 0.301
C -0.550 0.482 1.568
SMILES: C#CC(=C)/C=C\C(F)(F)F

27
C6H14BNO4Si
O 0.072 0.724 -5.959
C 0.545 1.081 -3.510
N -0.009 0.202 -0.001
C 1.352 0.143 3.713
O -1.234 1.457 -1.940
H -0.593 0.771 -6.649
H 2.373 -0.217 3.582
H -1.939 -0.214 3.709
Si 0.174 -0.718 2.553
H -1.583 1.012 2.484
H -0.069 -2.812 3.840
O 0.622 0.333 -1.285
H -2.221 -0.552 1.996
C -1.554 -0.056 2.700
O -1.761 1.369 -4.633
H -1.976 1.565 -3.710
H -0.429 -3.083 2.135
H 1.246 -2.950 2.675
H 1.767 -0.712 0.432
H 1.066 -0.039 4.751
C 0.785 -0.401 0.795
H 1.046 2.054 -3.533
B -0.451 1.052 -4.746
H 1.351 1.221 3.550
C 0.237 -2.561 2.823
C -0.148 0.996 -2.184
H 1.330 0.332 -3.589
SMILES: C[Si](C)(C)/C=N/OC(=O)CB(O)O

27
C6H14BNO4Si
H 2.711 0.554 1.773
H 0.682 -3.263 1.835
O -2.188 2.722 -4.229
H 0.099 -2.500 0.350
Si 0.668 -0.815 2.061
H 1.272 -1.496 4.360
H -2.188 1.269 -1.850
C -0.523 0.553 1.490
H -1.061 1.171 2.206
N -0.817 0.896 0.294
C 2.379 -0.430 1.441
H 2.411 -0.456 0.353
H -0.209 0.275 -4.390
H -2.234 2.809 -5.184
C -1.213 1.450 -2.305
O -0.094 0.056 -0.611
H 3.089 -1.167 1.822
H -0.401 -0.951 4.293
H -0.968 -2.647 1.751
H 0.913 0.227 4.298
H -0.870 2.360 -1.810
B -1.370 1.695 -3.865
C -0.298 0.327 -1.928
C 0.606 -0.751 3.924
O 0.297 -0.383 -2.703
C 0.059 -2.459 1.438
O -0.753 0.955 -4.813
SMILES: C[Si](C)(C)/C=N\OC(=O)CB(O)O

18
C4H11FOSi
H 2.027 -1.450 -0.621
H -0.943 2.068 -0.481
H 1.802 0.081 2.102
H -1.031 -0.747 -2.787
F 0.317 2.222 1.678
H -1.874 0.770 -2.402
C -1.397 -0.119 -1.981
C 0.887 -0.072 1.527
H -0.165 -2.221 0.070
Si 1.117 -1.648 0.521
H 1.739 -2.628 1.439
C -0.649 1.079 -0.117
H 1.420 1.507 0.161
H 0.088 -0.251 2.252
H -2.135 -0.674 -1.395
H -1.486 0.654 0.450
O -0.287 0.235 -1.185
C 0.571 1.192 0.768
SMILES: COC[C@@H](F)C[SiH3]

15
C5H5NO4
O 2.960 0.444 -1.871
C -0.271 0.752 -0.091
O 1.788 2.326 -1.505
N 1.077 -1.008 -0.577
C -0.829 -0.378 0.400
H -1.279 -1.950 2.417
C 1.921 1.135 -1.392
H -2.652 0.222 1.269
O -0.039 -1.437 0.115
H -2.660 -1.420 0.617
H 3.539 1.089 -2.298
O -1.786 -1.138 2.480
H -0.629 1.763 -0.037
C 0.925 0.289 -0.696
C -2.066 -0.688 1.169
SMILES: O=C(O)c1cc(CO)on1